Bonds broken and formed (computed, gas phase, 298.15 K, bond dissociation enthalpies in kJ/mol, from a machine-learned potential, ±2 kJ/mol)

CN(C)CCS(C)=O + hydrogen fluoride (F) -> fluoromethane (CF) + CNCCS(C)=O; broken C-N in CN(C)CCS(C)=O 326, F-H in hydrogen fluoride (F) 570; formed C-F in fluoromethane (CF) 461, N-H in CNCCS(C)=O 394; ΔH 896 - 855 = 41 kJ/mol

c1ccc(Cc2ccncc2)cc1 + bromine (BrBr) -> hydrogen bromide (Br) + Brc1cnccc1Cc1ccccc1; broken H-C in c1ccc(Cc2ccncc2)cc1 473, Br-Br in bromine (BrBr) 192; formed H-Br in hydrogen bromide (Br) 365, C-Br in Brc1cnccc1Cc1ccccc1 347; ΔH 665 - 712 = -47 kJ/mol